Bonds broken and formed (calculated, isolated molecules, 298.15 K, bond dissociation enthalpies in kJ/mol, ±1.8 kJ/mol)

CCSCF + O -> OCF + CCS
Broken: C-S in CCSCF 314.8, O-H in O 496.4
Formed: C-O in OCF 431.5, S-H in CCS 363.9
ΔH = 811.2 - 795.4 = 15.8 kJ/mol